## Vibrations, computed (gas phase, harmonic)

### C#C[C@H](Cl)CC=C, C6H7Cl

Frequencies (harmonic, cm-1): 77, 90, 146, 202, 225, 332, 414, 465, 530, 631, 655, 669, 779, 860, 946, 959, 976, 1026, 1092, 1143, 1226, 1254, 1318, 1336, 1359, 1460, 1488, 1694, 2178, 3052, 3098, 3115, 3144, 3166, 3239, 3463
Zero-point energy: 68.3 kcal/mol
Entropy at 298.15 K (vibrations below 60 cm^-1 counted as 60): 372.2 J/(mol K)
Rotational constants (GHz): 2.919, 1.421, 1.000

### C#C[C@H](Cl)CCl, C4H4Cl2

Frequencies (harmonic, cm-1): 96, 146, 202, 218, 299, 458, 523, 664, 673, 750, 787, 859, 1013, 1106, 1184, 1232, 1309, 1368, 1488, 2185, 3105, 3114, 3179, 3464
Zero-point energy: 42.1 kcal/mol
Entropy at 298.15 K (vibrations below 60 cm^-1 counted as 60): 350.0 J/(mol K)
Rotational constants (GHz): 3.182, 1.481, 1.048

### C#C[C@H](Cl)Cc1ccc([N+](=O)[O-])cc1, C10H8ClNO2

Frequencies (harmonic, cm-1): 29, 44, 51, 61, 120, 174, 195, 224, 234, 314, 360, 405, 418, 461, 490, 529, 542, 641, 649, 661, 672, 700, 746, 784, 824, 851, 865, 874, 886, 985, 996, 1007, 1036, 1084, 1121, 1134, 1184, 1198, 1232, 1243, 1331, 1341, 1345, 1364, 1387, 1449, 1494, 1536, 1586, 1651, 1656, 2180, 3067, 3094, 3126, 3180, 3196, 3235, 3235, 3460
Zero-point energy: 100.0 kcal/mol
Entropy at 298.15 K (vibrations below 60 cm^-1 counted as 60): 478.7 J/(mol K)
Rotational constants (GHz): 1.675, 0.256, 0.237

### C#CC[C@H](Cl)Br, C4H4BrCl

Frequencies (harmonic, cm-1): 78, 121, 220, 254, 328, 355, 472, 600, 653, 671, 796, 943, 964, 1075, 1190, 1230, 1297, 1362, 1471, 2184, 3057, 3107, 3156, 3464
Zero-point energy: 41.5 kcal/mol
Entropy at 298.15 K (vibrations below 60 cm^-1 counted as 60): 360.1 J/(mol K)
Rotational constants (GHz): 2.047, 1.468, 0.884

### C#CC[C@H](Cl)CC, C6H9Cl

Frequencies (harmonic, cm-1): 84, 96, 146, 219, 234, 283, 337, 387, 406, 514, 647, 662, 702, 823, 849, 949, 969, 1049, 1078, 1122, 1140, 1230, 1258, 1312, 1339, 1357, 1404, 1421, 1481, 1487, 1506, 1516, 2176, 3038, 3043, 3056, 3079, 3094, 3110, 3118, 3132, 3462
Zero-point energy: 83.4 kcal/mol
Entropy at 298.15 K (vibrations below 60 cm^-1 counted as 60): 377.4 J/(mol K)
Rotational constants (GHz): 3.054, 1.359, 0.990

### C#CC[C@H](Cl)CC(=C)C, C8H11Cl

Frequencies (harmonic, cm-1): 39, 72, 85, 134, 148, 209, 270, 318, 339, 370, 400, 446, 469, 555, 647, 662, 699, 735, 826, 901, 916, 946, 967, 1000, 1026, 1063, 1077, 1117, 1191, 1227, 1289, 1310, 1339, 1351, 1390, 1418, 1453, 1473, 1482, 1494, 1503, 1710, 2176, 3022, 3027, 3056, 3081, 3086, 3100, 3114, 3129, 3144, 3233, 3462
Zero-point energy: 103.9 kcal/mol
Entropy at 298.15 K (vibrations below 60 cm^-1 counted as 60): 425.8 J/(mol K)
Rotational constants (GHz): 1.688, 0.911, 0.685